Computed positions (Å), relaxed molecules. Atoms in the order of the SMILES, hydrogens last

CC#C/C(O)=C\C(=O)CSC

Double bonds: C4=C6, C7=O8
Triple bond: C2#C3

C4=C6 E: O5 and C7 on opposite sides

atom x y z
C1 -1.803 0.862 2.771
C2 -1.646 0.915 1.325
C3 -1.459 0.923 0.130
C4 -1.347 0.918 -1.291
O5 -2.488 1.245 -1.960
C6 -0.261 0.611 -2.026
C7 1.085 0.244 -1.573
O8 1.921 -0.079 -2.404
C9 1.461 0.229 -0.111
S10 0.931 -1.327 0.650
C11 2.120 -2.435 -0.127
H12 -0.827 0.824 3.251
H13 -2.337 1.737 3.136
H14 -2.359 -0.029 3.059
H15 -3.183 1.405 -1.318
H16 -0.378 0.624 -3.101
H17 0.984 1.028 0.450
H18 2.542 0.318 -0.037
H19 3.133 -2.198 0.186
H20 1.866 -3.441 0.198
H21 2.047 -2.374 -1.211

C#CC/C(=N/COC(C)=O)OC

Double bonds: C4=N5, C8=O10
Triple bond: C1#C2

C4=N5 Z: O11 and C6 on the same side

atom x y z
C1 -2.150 -2.207 3.054
C2 -1.460 -2.111 2.072
C3 -0.623 -1.974 0.880
C4 -0.656 -0.578 0.309
N5 0.382 0.142 0.359
C6 0.292 1.459 -0.213
O7 1.596 2.035 -0.256
C8 2.375 1.601 -1.268
C9 3.752 2.184 -1.163
O10 1.998 0.850 -2.128
O11 -1.810 -0.099 -0.218
C12 -2.858 -1.012 -0.543
H13 -2.748 -2.290 3.927
H14 0.415 -2.175 1.129
H15 -0.935 -2.701 0.129
H16 -0.287 2.121 0.426
H17 -0.130 1.440 -1.215
H18 4.328 1.916 -2.041
H19 4.233 1.795 -0.268
H20 3.691 3.265 -1.061
H21 -2.540 -1.699 -1.327
H22 -3.191 -1.564 0.332
H23 -3.670 -0.398 -0.916